Calculated isomers (gas phase, 298.15 K)

**C8H10N2O3 (±0.02 eV)**

isomer: relative enthalpy (eV)
C=C(C)[C@@H]1C(=O)NC(=O)[C@H]1C(N)=O: 0.000
C=C[C@@H]1C(=O)NC(=O)[C@H]1NC(C)=O: 0.403
O=C1CC(=O)N(C2CCC2)C(=O)N1: 0.473
Nc1ccc(N[C@@H](O)C(=O)O)cc1: 0.725
COC[C@@H]1C(=O)NC(=O)[C@H]1CC#N: 0.931
CC(=O)CNC(=O)Nc1ccco1: 1.279
CO[C@@H](Nc1ccncc1)C(=O)O: 1.360
N[C@@H](C=O)C(=O)NCc1ccco1: 1.763
N[C@@H](C(=O)NCC=O)c1ccco1: 1.849
O=C(NCO)NOc1ccccc1: 2.351
Nc1ccc(COC[N+](=O)[O-])cc1: 4.173
CN(COc1ccccc1)[N+](=O)[O-]: 4.927

**C12H21NO (±0.01 eV)**

CCO[C@@]12CCC[C@@]13NCC[C@H]3CC2: 0.000
CCO[C@@]12CCC[C@]13NCC[C@@H]3CC2: 0.473
CCO[C@@]12CCC[C@@]13NCC[C@@H]3CC2: 0.563
CCO[C@@]12CCC[C@]13NCC[C@H]3CC2: 2.368

**C12H13NO2S (±0.03 eV)**

CS(=O)(=O)c1ccc2cccc(CN)c2c1: 0.000
CS(=O)(=O)c1cccc2ccc(CN)cc12: 0.042
CS(=O)(=O)c1cccc2cc(C3CC3)[nH]c12: 0.655
CS(=O)(=O)c1cc2cccc(C3CC3)c2[nH]1: 0.887